Calculated forces (±0.009 eV/Å), one bond to hydrogen stretched or pressed. Atoms in the order of the SMILES, hydrogens last

molecule              bond    relaxed length (Å)  length (Å)  force on H, away from its neighbour (eV/Å)  energy above the relaxed shape (eV)
CP(C)C(=N)CCc1ccccc1  C3–H18  1.09                1.19        -2.64                                       0.16